Enthalpies of isomers of C12H18N2O2, calculated (gas phase, 298.15 K, machine-learned potential, ±1.1 kJ/mol)

| isomer | enthalpy above the lowest of these (kJ/mol) |
| --- | --- |
| CCO[C@@H]1CC[C@H](Oc2ccccn2)NC1 | 0 |
| CCO[C@@H]1CC[C@@H](Oc2ccccn2)NC1 | 3 |